Bonds broken and formed (computed, isolated molecules, 298.15 K, bond dissociation enthalpies in kJ/mol, ±2 kJ/mol):

CC(=O)CC(N)C(=O)O + O → NC(CO)C(=O)O + CC=O; broken C-C in CC(=O)CC(N)C(=O)O 361, O-H in O 496; formed C-O in NC(CO)C(=O)O 407, C-H in CC=O 373; ΔH 857 - 780 = 77 kJ/mol

OOCc1cccs1 + ClCl → Cl + OOCc1cc(Cl)cs1; broken H-C in OOCc1cccs1 484, Cl-Cl in ClCl 242; formed H-Cl in Cl 431, C-Cl in OOCc1cc(Cl)cs1 409; ΔH 726 - 840 = -114 kJ/mol